**Reaction enthalpies from bond strengths, calculated (isolated molecules, 298.15 K, bond dissociation enthalpies in kJ/mol, ±2 kJ/mol)**

FCc1ccncn1 + S -> FCc1ccnc(S)n1 + [H][H]
Broken: C-H in FCc1ccncn1 456.1, S-H in S 380.5
Formed: C-S in FCc1ccnc(S)n1 365.5, H-H in [H][H] 435.4
ΔH = 836.6 - 800.9 = 35.7 kJ/mol

FCc1ncccn1 + Br -> FCBr + c1cncnc1
Broken: C-C in FCc1ncccn1 418.3, Br-H in Br 364.7
Formed: C-Br in FCBr 291.9, C-H in c1cncnc1 455.4
ΔH = 783.0 - 747.3 = 35.7 kJ/mol

Fc1ccc(-c2ccncn2)cc1 + Cl -> Clc1ccncn1 + Fc1ccccc1
Broken: C-C in Fc1ccc(-c2ccncn2)cc1 480.8, Cl-H in Cl 431.1
Formed: C-Cl in Clc1ccncn1 385.2, C-H in Fc1ccccc1 475.6
ΔH = 911.9 - 860.8 = 51.1 kJ/mol

Fc1ccc(-c2nccc(-c3cccs3)n2)cc1 + C -> Cc1cccs1 + Fc1ccc(-c2ncccn2)cc1
Broken: C-C in Fc1ccc(-c2nccc(-c3cccs3)n2)cc1 503.6, C-H in C 438.0
Formed: C-C in Cc1cccs1 453.0, C-H in Fc1ccc(-c2ncccn2)cc1 444.1
ΔH = 941.6 - 897.1 = 44.5 kJ/mol